Conformers (computed, isolated molecules, atoms numbered as in the SMILES, hydrogens last, ±0.4 kJ/mol):

Nc1ccc(COC(=O)/C=C\Cl)cc1

{"conformer": "1", "shape": "H15-N1-C2-C3 157°; C4-C5-C6-O7 -82°; C5-C6-O7-C8 -84°; C6-O7-C8-O9 -2°; O7-C8-C10-C11 -178°", "delta_e_kj_per_mol": 0.0}
{"conformer": "2", "shape": "H15-N1-C2-C3 26°; C4-C5-C6-O7 -86°; C5-C6-O7-C8 -87°; C6-O7-C8-O9 -1°; O7-C8-C10-C11 176°", "delta_e_kj_per_mol": 0.0}
{"conformer": "3", "shape": "H15-N1-C2-C3 27°; C4-C5-C6-O7 -81°; C5-C6-O7-C8 -82°; C6-O7-C8-O9 -4°; O7-C8-C10-C11 -172°", "delta_e_kj_per_mol": 0.3}
{"conformer": "4", "shape": "H15-N1-C2-C3 26°; C4-C5-C6-O7 -91°; C5-C6-O7-C8 180°; C6-O7-C8-O9 0°; O7-C8-C10-C11 179°", "delta_e_kj_per_mol": 2.8}
{"conformer": "5", "shape": "H15-N1-C2-C3 157°; C4-C5-C6-O7 88°; C5-C6-O7-C8 179°; C6-O7-C8-O9 0°; O7-C8-C10-C11 179°", "delta_e_kj_per_mol": 2.8}

NS(=O)(=O)[C@]12CCSCC[C@@H]1CCCN2

{"conformer": "1", "shape": "H16-N1-S2-O3 10°; N1-S2-C5-C6 -73°; S2 on C5 axial; C6 on C5 equatorial; C10 on C11 equatorial", "delta_e_kj_per_mol": 0.0}
{"conformer": "2", "shape": "H16-N1-S2-O3 33°; N1-S2-C5-C6 -56°", "delta_e_kj_per_mol": 3.5}
{"conformer": "3", "shape": "H16-N1-S2-O3 132°; N1-S2-C5-C6 51°; S2 on C5 axial; C6 on C5 equatorial; C10 on C11 equatorial", "delta_e_kj_per_mol": 6.3}
{"conformer": "4", "shape": "H16-N1-S2-O3 123°; N1-S2-C5-C6 162°; S2 on C5 axial; C6 on C5 equatorial; C10 on C11 equatorial", "delta_e_kj_per_mol": 8.5}

C[C@H]1C[C@](N)(C(=O)O)NC[C@@H]1[C@@H](CF)Oc1cccc(F)c1

{"conformer": "1", "shape": "C3-C4-N5-H29 64°; C3-C4-C6-O7 -3°; C4-C6-O8-H31 -180°; C10-C11-C12-C13 -55°; C11-C12-C13-F14 -166°; C1 on C2 equatorial; N5 on C4 equatorial; C6 on C4 axial; C12 on C11 equatorial", "delta_e_kj_per_mol": 0.0}
{"conformer": "2", "shape": "C3-C4-N5-H29 40°; C3-C4-C6-O7 -86°; C4-C6-O8-H31 9°; C10-C11-C12-C13 -53°; C11-C12-C13-F14 -168°; hydrogen bond O8-H···N5 1.91 Å; hydrogen bond N9-H···O7 2.19 Å", "delta_e_kj_per_mol": 2.8}
{"conformer": "3", "shape": "C3-C4-N5-H29 41°; C3-C4-C6-O7 -87°; C4-C6-O8-H31 9°; C10-C11-C12-C13 -65°; C11-C12-C13-F14 -91°; hydrogen bond O8-H···N5 1.92 Å; hydrogen bond N9-H···O7 2.17 Å", "delta_e_kj_per_mol": 11.5}
{"conformer": "4", "shape": "C3-C4-N5-H29 -80°; C3-C4-C6-O7 70°; C4-C6-O8-H31 -5°; C10-C11-C12-C13 -58°; C11-C12-C13-F14 65°; hydrogen bond O8-H···N9 1.81 Å", "delta_e_kj_per_mol": 13.5}
{"conformer": "5", "shape": "C3-C4-N5-H29 178°; C3-C4-C6-O7 95°; C4-C6-O8-H31 177°; C10-C11-C12-C13 -179°; C11-C12-C13-F14 -62°", "delta_e_kj_per_mol": 18.3}